## Computed conformers (isolated molecules, atoms numbered as in the SMILES, hydrogens last, machine-learned potential, ±0.4 kJ/mol)

### CC(C)(CC(=O)c1cccs1)[C@H]1C[C@@H]2CCCCN[C@@H]2C1

conformer: shape, ΔE (kJ/mol)
- 1: C1-C2-C4-C5 -59°; C2-C4-C5-O6 -80°; C4-C5-C7-C8 3°; C1-C2-C12-C13 177°, 0.00
- 2: C1-C2-C4-C5 63°; C2-C4-C5-O6 -78°; C4-C5-C7-C8 2°; C1-C2-C12-C13 -50°, 3.27
- 3: C1-C2-C4-C5 -177°; C2-C4-C5-O6 -67°; C4-C5-C7-C8 -171°; C1-C2-C12-C13 -66°, 4.56
- 4: C1-C2-C4-C5 170°; C2-C4-C5-O6 -95°; C4-C5-C7-C8 8°; C1-C2-C12-C13 171°, 6.49
- 5: C1-C2-C4-C5 -75°; C2-C4-C5-O6 -88°; C4-C5-C7-C8 -169°; C1-C2-C12-C13 -73°, 8.84

### CC(C)(C[C@H](C#N)CO)[C@]1(C)CCCCc2c[nH]cc2C1

- 1: C1-C2-C4-C5 -71°; C2-C4-C5-C6 -82°; C4-C5-C8-O9 59°; C5-C8-O9-H33 68°; C1-C2-C10-C11 46°, 0.00
- 2: C1-C2-C4-C5 42°; C2-C4-C5-C6 -84°; C4-C5-C8-O9 57°; C5-C8-O9-H33 171°; C1-C2-C10-C11 -76°, 1.86
- 3: C1-C2-C4-C5 -173°; C2-C4-C5-C6 -63°; C4-C5-C8-O9 -165°; C5-C8-O9-H33 58°; C1-C2-C10-C11 -47°, 10.61
- 4: C1-C2-C4-C5 -72°; C2-C4-C5-C6 -84°; C4-C5-C8-O9 56°; C5-C8-O9-H33 164°; C1-C2-C10-C11 -77°, 12.09
- 5: C1-C2-C4-C5 -33°; C2-C4-C5-C6 -66°; C4-C5-C8-O9 -64°; C5-C8-O9-H33 -177°; C1-C2-C10-C11 -167°, 15.73

### CC(C)(CC(F)(F)F)/C(=N/OCc1cnccn1)C1CC1

- 1: C1-C2-C4-C5 -179°; C2-C4-C5-F6 175°; C1-C2-C9-N10 -117°; C9-N10-O11-C12 178°; N10-O11-C12-C13 -178°, 0.00
- 2: C1-C2-C4-C5 73°; C2-C4-C5-F6 -58°; C1-C2-C9-N10 -10°; C9-N10-O11-C12 178°; N10-O11-C12-C13 -77°, 2.51
- 3: C1-C2-C4-C5 175°; C2-C4-C5-F6 168°; C1-C2-C9-N10 -105°; C9-N10-O11-C12 175°; N10-O11-C12-C13 -73°, 2.87
- 4: C1-C2-C4-C5 -53°; C2-C4-C5-F6 76°; C1-C2-C9-N10 166°; C9-N10-O11-C12 178°; N10-O11-C12-C13 -73°, 4.17
- 5: C1-C2-C4-C5 -52°; C2-C4-C5-F6 -43°; C1-C2-C9-N10 162°; C9-N10-O11-C12 178°; N10-O11-C12-C13 -176°, 7.32

### CC(C)(CC(F)(F)F)[C@@]1(S(N)(=O)=O)C[C@@H](C(F)F)C1

- 1: C1-C2-C4-C5 -77°; C2-C4-C5-F6 49°; C1-C2-C9-S10 -51°; C2-C9-S10-N11 77°; C9-S10-N11-H28 126°, 0.00
- 2: C1-C2-C4-C5 -80°; C2-C4-C5-F6 -72°; C1-C2-C9-S10 47°; C2-C9-S10-N11 -77°; C9-S10-N11-H28 109°, 3.06
- 3: C1-C2-C4-C5 -42°; C2-C4-C5-F6 73°; C1-C2-C9-S10 171°; C2-C9-S10-N11 -77°; C9-S10-N11-H28 110°, 4.01
- 4: C1-C2-C4-C5 59°; C2-C4-C5-F6 62°; C1-C2-C9-S10 179°; C2-C9-S10-N11 178°; C9-S10-N11-H28 -112°, 4.56
- 5: C1-C2-C4-C5 -82°; C2-C4-C5-F6 49°; C1-C2-C9-S10 46°; C2-C9-S10-N11 171°; C9-S10-N11-H28 -116°, 6.89

### CC(C)(CC(F)(F)F)[C@H]1CCNC[C@@H]1[C@H](OCCO)c1nn[nH]n1

- 1: C1-C2-C4-C5 -79°; C2-C4-C5-F6 -70°; C1-C2-C9-C10 43°; C13-C14-C15-O16 -70°; C14-C15-O16-C17 151°; C2 on C9 axial; C15 on C14 axial; hydrogen bond O19-H···N21 2.09 Å, 0.00
- 2: C1-C2-C4-C5 -42°; C2-C4-C5-F6 -170°; C1-C2-C9-C10 175°; C13-C14-C15-O16 56°; C14-C15-O16-C17 146°; hydrogen bond O19-H···N24 2.22 Å, 4.15
- 3: C1-C2-C4-C5 -69°; C2-C4-C5-F6 53°; C1-C2-C9-C10 170°; C13-C14-C15-O16 165°; C14-C15-O16-C17 152°; C2 on C9 axial; C15 on C14 axial; hydrogen bond O19-H···N24 2.26 Å, 6.41
- 4: C1-C2-C4-C5 -60°; C2-C4-C5-F6 -69°; C1-C2-C9-C10 37°; C13-C14-C15-O16 51°; C14-C15-O16-C17 156°; C2 on C9 equatorial; C15 on C14 equatorial, 13.60
- 5: C1-C2-C4-C5 -172°; C2-C4-C5-F6 74°; C1-C2-C9-C10 -78°; C13-C14-C15-O16 52°; C14-C15-O16-C17 162°; C2 on C9 equatorial; C15 on C14 equatorial, 14.57

### CC(C)(CC(F)(F)F)[C@H]1CCNC[C@@H]1[C@@H](OCCO)c1nn[nH]n1

- 1: C1-C2-C4-C5 -174°; C2-C4-C5-F6 -176°; C1-C2-C9-C10 -70°; C13-C14-C15-O16 54°; C14-C15-O16-C17 -166°, 0.00
- 2: C1-C2-C4-C5 -76°; C2-C4-C5-F6 50°; C1-C2-C9-C10 -69°; C13-C14-C15-O16 53°; C14-C15-O16-C17 -166°; hydrogen bond O19-H···N21 2.29 Å, 1.28
- 3: C1-C2-C4-C5 -179°; C2-C4-C5-F6 -169°; C1-C2-C9-C10 -73°; C13-C14-C15-O16 -60°; C14-C15-O16-C17 -135°; C2 on C9 axial; C15 on C14 axial; hydrogen bond O19-H···N21 2.04 Å, 3.90
- 4: C1-C2-C4-C5 40°; C2-C4-C5-F6 170°; C1-C2-C9-C10 -81°; C13-C14-C15-O16 45°; C14-C15-O16-C17 -173°; C2 on C9 axial; C15 on C14 axial, 4.32
- 5: C1-C2-C4-C5 -68°; C2-C4-C5-F6 -66°; C1-C2-C9-C10 166°; C13-C14-C15-O16 -62°; C14-C15-O16-C17 -161°; C2 on C9 axial; C15 on C14 axial, 15.97